# Computed vibrations (isolated molecules, harmonic)

## C#C[C@H]1C[C@H](C(=O)OC)CO1, C8H10O3

Harmonic vibrations (cm^-1): 22, 38, 92, 140, 150, 161, 209, 278, 289, 327, 392, 481, 552, 620, 646, 672, 704, 759, 795, 852, 864, 948, 952, 968, 1021, 1047, 1085, 1108, 1126, 1186, 1206, 1218, 1234, 1252, 1278, 1299, 1321, 1365, 1392, 1401, 1480, 1497, 1499, 1509, 1523, 1797, 2167, 3045, 3066, 3090, 3102, 3110, 3128, 3149, 3151, 3180, 3462
Zero-point energy: 106.4 kcal/mol
Entropy at 298.15 K (vibrations below 60 cm^-1 counted as 60): 433.8 J/(mol K)
Rotational constants (GHz): 2.903, 0.584, 0.566

## C#C[C@H]1C[C@@H](C(=O)OC)CO1, C8H10O3

Harmonic vibrations (cm^-1): 22, 42, 118, 145, 156, 159, 204, 290, 294, 344, 412, 469, 543, 577, 645, 677, 712, 751, 780, 830, 868, 953, 956, 1000, 1016, 1050, 1085, 1111, 1123, 1186, 1209, 1216, 1239, 1249, 1263, 1314, 1331, 1368, 1369, 1403, 1479, 1496, 1496, 1509, 1521, 1800, 2170, 3032, 3067, 3082, 3092, 3109, 3146, 3149, 3153, 3182, 3462
Zero-point energy: 106.4 kcal/mol
Entropy at 298.15 K (vibrations below 60 cm^-1 counted as 60): 430.7 J/(mol K)
Rotational constants (GHz): 1.885, 0.772, 0.688

## C=C/C(=N\O)c1ncnc(N(C)CCCl)c1S(=O)(=O)c1nnsn1, C11H12ClN7O3S2

Harmonic vibrations (cm^-1): 27, 36, 46, 48, 53, 65, 75, 88, 95, 102, 132, 145, 165, 176, 195, 213, 221, 259, 265, 281, 295, 311, 323, 350, 360, 371, 408, 428, 444, 456, 484, 515, 531, 539, 556, 568, 605, 615, 639, 686, 690, 717, 729, 776, 798, 806, 812, 832, 873, 904, 952, 960, 983, 994, 996, 1017, 1037, 1042, 1060, 1070, 1147, 1159, 1178, 1191, 1209, 1221, 1249, 1258, 1274, 1290, 1316, 1329, 1355, 1368, 1391, 1398, 1406, 1420, 1447, 1457, 1479, 1489, 1494, 1495, 1515, 1546, 1559, 1595, 1634, 1677, 3041, 3083, 3104, 3118, 3130, 3165, 3166, 3168, 3189, 3217, 3261, 3833
Zero-point energy: 157.6 kcal/mol
Entropy at 298.15 K (vibrations below 60 cm^-1 counted as 60): 674.8 J/(mol K)
Rotational constants (GHz): 0.252, 0.194, 0.154

## OCCC[C@H](Cl)OC(F)(F)F, C5H8ClF3O2

Harmonic vibrations (cm^-1): 29, 41, 55, 96, 138, 157, 192, 236, 270, 290, 360, 426, 445, 481, 517, 608, 634, 693, 770, 802, 868, 915, 956, 1012, 1083, 1106, 1116, 1153, 1191, 1208, 1238, 1270, 1283, 1299, 1314, 1338, 1348, 1411, 1427, 1457, 1483, 1497, 1530, 3007, 3040, 3057, 3064, 3099, 3116, 3135, 3863
Zero-point energy: 87.4 kcal/mol
Entropy at 298.15 K (vibrations below 60 cm^-1 counted as 60): 457.5 J/(mol K)
Rotational constants (GHz): 1.289, 0.524, 0.408